Conformers (calculated, isolated molecules, atoms numbered as in the SMILES, hydrogens last, machine-learned potential, ±0.1 kcal/mol)

**O=C(O)C(=S)CCCO**

conformer: shape, energy above the lowest (kcal/mol)
- 1: O1-C2-O3-H10 -178°; O1-C2-C4-S5 171°; C2-C4-C6-C7 -92°; C4-C6-C7-C8 60°; C6-C7-C8-O9 -71°, 0.00
- 2: O1-C2-O3-H10 -180°; O1-C2-C4-S5 180°; C2-C4-C6-C7 -78°; C4-C6-C7-C8 176°; C6-C7-C8-O9 60°, 1.32
- 3: O1-C2-O3-H10 180°; O1-C2-C4-S5 -179°; C2-C4-C6-C7 75°; C4-C6-C7-C8 -175°; C6-C7-C8-O9 58°, 1.35
- 4: O1-C2-O3-H10 179°; O1-C2-C4-S5 -178°; C2-C4-C6-C7 75°; C4-C6-C7-C8 69°; C6-C7-C8-O9 61°, 1.64
- 5: O1-C2-O3-H10 173°; O1-C2-C4-S5 93°; C2-C4-C6-C7 -64°; C4-C6-C7-C8 -62°; C6-C7-C8-O9 76°; hydrogen bond O3-H···O9 1.79 Å, 2.51

**O=C(O)C(=S)CCCl**

- 1: O1-C2-O3-H9 179°; O1-C2-C4-S5 -177°; C2-C4-C6-C7 69°; C4-C6-C7-Cl8 63°, 0.00
- 2: O1-C2-O3-H9 179°; O1-C2-C4-S5 -177°; C2-C4-C6-C7 169°; C4-C6-C7-Cl8 -70°, 0.43
- 3: O1-C2-O3-H9 179°; O1-C2-C4-S5 -178°; C2-C4-C6-C7 -76°; C4-C6-C7-Cl8 -179°, 0.93
- 4: O1-C2-O3-H9 -1°; O1-C2-C4-S5 157°; C2-C4-C6-C7 83°; C4-C6-C7-Cl8 180°, 2.68
- 5: O1-C2-O3-H9 -1°; O1-C2-C4-S5 86°; C2-C4-C6-C7 -86°; C4-C6-C7-Cl8 178°, 4.59